## Geometry, computed (gas phase, Å, at the energy minimum)

33
C10H15N3O4S
O 1.147 0.480 0.518
O -1.540 1.493 -1.644
H -0.705 0.904 -3.452
C -1.651 1.265 -3.057
H 4.028 -0.787 -0.505
C 3.084 -0.251 -0.617
H -1.905 2.227 -3.485
C -1.287 0.401 -0.920
C 2.288 -0.865 -1.722
C 2.310 -0.307 0.687
H 0.791 -0.441 3.119
C -1.190 0.712 0.553
H 2.919 0.077 1.509
C -1.346 -0.234 3.240
H -1.054 1.784 0.688
C -2.476 0.276 1.262
H -2.429 0.534 -3.260
C 0.004 0.164 2.664
H -1.393 -0.036 4.307
O -1.185 -0.708 -1.387
H -1.524 -1.305 3.078
N 1.218 -0.853 -3.648
H 2.039 -1.343 0.907
H -2.653 -0.789 1.067
H 0.205 1.213 2.888
N 1.890 -2.126 -1.682
H -3.327 0.845 0.896
O -2.396 0.513 2.650
N 1.918 -0.138 -2.819
C -0.010 -0.027 1.157
H 3.300 0.783 -0.878
S 1.043 -2.367 -3.031
H -0.114 -1.093 0.916

Structure: COC(=O)[C@H]1COCC[C@@H]1OCCc1nnsn1

18
C6H9NO2
H -1.246 1.263 2.853
H -0.824 0.866 -0.771
C 0.031 -0.888 -1.621
H 0.966 0.451 2.475
H 1.318 -2.242 -2.232
H -0.575 -0.768 -2.521
H -1.286 1.982 1.262
C -1.070 1.057 1.800
H 0.729 1.126 -1.560
C -2.049 0.054 1.366
H -0.452 -1.613 -0.964
C 0.353 0.595 1.598
H 2.303 -0.529 -0.512
N -2.790 -0.745 0.978
C 0.170 0.447 -0.911
O 2.186 -0.067 0.330
O 1.350 -1.320 -1.972
C 0.886 0.329 0.401

Structure: N#CC/C=C(/O)CCO

18
C6H9NO2
C -1.062 -0.873 -0.324
C 0.499 -0.050 1.443
C -1.961 -0.671 -1.510
H 0.084 0.486 2.300
C 1.908 0.461 1.205
O -0.540 1.405 -0.205
C -1.531 -1.474 -2.658
C -0.399 0.131 0.257
H 2.670 2.219 0.760
H 0.179 1.935 0.167
H -2.990 -0.950 -1.277
H 0.542 -1.108 1.699
H -1.962 0.378 -1.800
H 2.323 0.016 0.298
N -1.182 -2.121 -3.551
H 2.547 0.202 2.051
O 1.828 1.884 1.071
H -0.950 -1.870 0.073

Structure: N#CC/C=C(\O)CCO

23
C10H8FNO3
N 3.051 -2.551 -2.132
O 0.861 -2.637 -1.494
H 0.507 -1.596 0.832
O 1.031 0.626 -1.279
H -0.937 2.070 -1.486
H -0.820 -0.233 2.117
C -2.483 1.088 1.923
C -0.743 0.856 0.260
F -4.228 2.595 1.518
H -3.077 3.135 -0.720
C 1.213 -0.797 0.609
H -2.931 0.831 2.871
H 1.578 -0.357 1.537
C 2.378 -1.347 -0.166
C 2.004 -2.248 -1.349
C -1.301 0.501 1.488
H 2.917 -3.133 -2.936
C -1.383 1.808 -0.538
C 0.527 0.265 -0.235
O 3.535 -1.124 0.100
C -2.564 2.399 -0.121
C -3.088 2.026 1.107
H 3.954 -2.177 -1.905

Structure: NC(=O)C(=O)CC(=O)c1ccc(F)cc1

28
C10H14O4
H 2.479 -0.049 1.309
H 1.193 0.508 -0.886
C 1.536 -0.149 1.856
C -0.495 -2.331 -0.621
C 1.236 1.148 2.599
O 0.038 1.455 -2.693
O -1.612 -2.528 0.111
H 0.710 3.234 2.048
H 2.127 1.498 3.122
H -2.293 -2.815 -0.509
O -0.857 0.388 -0.925
C -2.097 0.362 -2.913
H 0.037 2.785 -0.231
H -1.979 -0.697 -3.142
H -2.218 0.923 -3.833
H 1.663 -0.970 2.564
H 1.544 -1.854 -0.384
C 0.424 -0.487 0.869
H -2.968 0.477 -2.273
C -0.859 0.818 -2.205
H 0.783 -2.598 1.030
C 0.649 -1.862 0.236
C 0.362 0.607 -0.183
C 0.745 2.220 1.670
C 0.359 1.980 0.417
H 0.482 0.970 3.371
O -0.455 -2.542 -1.805
H -0.531 -0.493 1.401

Structure: CC(=O)O[C@H]1C=CCC[C@@H]1CC(=O)O

34
C10H20O4
C 2.446 2.033 -0.393
H 0.151 -3.473 0.866
H 1.267 0.019 -1.308
O -3.377 -0.883 1.921
H -1.161 -1.960 -3.235
H 1.083 3.125 1.571
H 3.024 2.658 0.288
H 2.073 2.668 -1.198
C 0.522 0.553 -0.716
H 0.027 1.262 -1.386
H -0.032 3.081 0.207
C 0.443 2.471 0.978
C -1.603 0.021 0.607
H -1.167 0.174 1.589
H -2.847 -1.200 -0.997
C -2.880 -0.783 0.831
H 3.117 1.291 -0.827
O -1.233 -0.884 -1.530
H -0.332 2.093 1.640
C -0.522 -0.503 -0.343
H 2.484 -0.324 1.032
H 0.073 -0.692 -3.137
C 1.877 0.476 1.454
H -1.925 0.993 0.230
O 0.198 -1.588 0.165
H -1.081 -2.422 1.585
C -0.563 -2.681 0.661
H 0.251 -2.182 -2.178
H 1.103 0.014 2.064
C 1.290 1.359 0.354
H -1.288 -3.032 -0.075
C -0.459 -1.459 -2.576
O -3.465 -1.308 -0.251
H 2.507 1.082 2.107

Structure: COC(CC(=O)O)(CC(C)(C)C)OC